Bond dissociation enthalpies of OCCc1cc(O)on1, computed (gas phase, 298.15 K, machine-learned potential, ±2 kJ/mol)

bond: radicals formed | bond dissociation enthalpy (kJ/mol)
- C-O: hydroxyl radical, [OH] + [CH2]Cc1cc(O)on1 | 400.6
- C-C: [CH2]O + [CH2]c1cc(O)on1 | 332.0
- C-C: [CH2]CO + Oc1c[c]no1 | 460.5
- C-O: OCCc1c[c]on1 + hydroxyl radical, [OH] | 495.0
- O-H: [O]CCc1cc(O)on1 + hydrogen atom, [H] | 443.5
- C-H: O[CH]Cc1cc(O)on1 + hydrogen atom, [H] | 395.3
- C-H: OC[CH]c1cc(O)on1 + hydrogen atom, [H] | 384.9
- C-H: OCCc1[c]c(O)on1 + hydrogen atom, [H] | 513.6
- O-H: [O]c1cc(CCO)no1 + hydrogen atom, [H] | 327.7